Calculated positions (Å), relaxed molecules. Atoms in the order of the SMILES, hydrogens last

O=C(/C=C\[C@@H](O)CCO)[C@H]1CO1:

{"atoms": ["O", "C", "C", "C", "C", "O", "C", "C", "O", "C", "C", "O", "H", "H", "H", "H", "H", "H", "H", "H", "H", "H", "H", "H"],
 "positions": [[1.64, -0.741, 1.068], [0.651, -0.662, 1.781], [-0.734, -0.671, 1.276], [-1.066, -0.374, 0.01], [-0.108, 0.021, -1.09], [0.674, -1.096, -1.502], [-0.847, 0.554, -2.301], [0.084, 0.974, -3.429], [0.655, -0.126, -4.106], [0.848, -0.53, 3.257], [0.095, 0.492, 3.998], [-0.248, -0.884, 4.097], [-1.502, -0.92, 1.995], [-2.116, -0.419, -0.257], [0.561, 0.801, -0.708], [1.269, -1.274, -0.761], [-1.442, 1.415, -1.984], [-1.536, -0.209, -2.672], [-0.473, 1.538, -4.176], [0.863, 1.635, -3.029], [0.98, -0.722, -3.421], [1.829, -0.827, 3.607], [0.544, 0.922, 4.883], [-0.622, 1.105, 3.467]]}

C=C(C)/C=C\C=C\N:

{"atoms": ["C", "C", "C", "C", "C", "C", "C", "N", "H", "H", "H", "H", "H", "H", "H", "H", "H", "H", "H"],
 "positions": [[-2.625, 1.307, 1.435], [-1.61, 0.785, 0.724], [-1.809, 0.455, -0.728], [-0.332, 0.557, 1.392], [0.828, 0.033, 0.934], [1.186, -0.491, -0.364], [2.42, -0.976, -0.594], [2.894, -1.427, -1.816], [-2.505, 1.553, 2.481], [-3.589, 1.495, 0.983], [-2.818, 0.721, -1.037], [-1.665, -0.609, -0.914], [-1.104, 1.002, -1.355], [-0.328, 0.865, 2.431], [1.632, -0.014, 1.662], [0.467, -0.499, -1.171], [3.157, -0.975, 0.199], [3.613, -2.127, -1.767], [2.186, -1.654, -2.494]]}

FCCO[SiH2]CF:

{"atoms": ["F", "C", "C", "O", "Si", "C", "F", "H", "H", "H", "H", "H", "H", "H", "H"],
 "positions": [[-1.763, -0.196, 0.779], [-1.275, 1.04, 1.195], [-0.05, 1.38, 0.393], [1.015, 0.497, 0.667], [1.164, -1.038, 0.117], [0.316, -1.243, -1.55], [0.775, -0.267, -2.449], [-2.059, 1.78, 1.037], [-1.039, 0.959, 2.254], [-0.293, 1.374, -0.672], [0.274, 2.386, 0.663], [2.609, -1.284, -0.007], [0.566, -2.029, 1.033], [-0.767, -1.139, -1.471], [0.527, -2.224, -1.984]]}

C=C/C=C(\C(=O)C1CCC1)S(C)(=O)=O:

{"atoms": ["C", "C", "C", "C", "C", "O", "C", "C", "C", "C", "S", "C", "O", "O", "H", "H", "H", "H", "H", "H", "H", "H", "H", "H", "H", "H", "H", "H"],
 "positions": [[-2.454, -3.04, 0.685], [-1.593, -2.129, 0.216], [-1.88, -0.706, 0.277], [-1.061, 0.268, -0.147], [0.31, 0.077, -0.733], [0.534, 0.427, -1.875], [1.369, -0.449, 0.183], [2.049, 0.636, 1.079], [3.385, -0.102, 0.845], [2.756, -0.775, -0.394], [-1.598, 1.946, 0.011], [-1.902, 2.453, -1.65], [-2.844, 1.952, 0.72], [-0.479, 2.693, 0.511], [-3.392, -2.74, 1.134], [-2.239, -4.097, 0.629], [-0.665, -2.449, -0.239], [-2.844, -0.408, 0.677], [0.973, -1.246, 0.813], [1.68, 0.743, 2.095], [2.025, 1.606, 0.586], [4.272, 0.507, 0.693], [3.579, -0.825, 1.634], [2.923, -0.195, -1.3], [2.985, -1.821, -0.585], [-1.003, 2.283, -2.234], [-2.741, 1.882, -2.036], [-2.145, 3.511, -1.594]]}

CSC(=O)/C=C/[C@@H](O)C(C)(C)C:

{"atoms": ["C", "S", "C", "O", "C", "C", "C", "O", "C", "C", "C", "C", "H", "H", "H", "H", "H", "H", "H", "H", "H", "H", "H", "H", "H", "H", "H", "H"],
 "positions": [[0.043, -4.83, 2.347], [0.029, -4.047, 0.73], [0.428, -2.397, 1.233], [0.617, -2.095, 2.39], [0.497, -1.458, 0.092], [0.779, -0.169, 0.295], [0.878, 0.862, -0.787], [0.915, 0.279, -2.08], [-0.285, 1.875, -0.765], [-0.356, 2.537, 0.61], [-0.009, 2.944, -1.821], [-1.608, 1.178, -1.072], [-0.195, -5.878, 2.19], [1.026, -4.729, 2.797], [-0.699, -4.365, 2.988], [0.3, -1.846, -0.899], [0.958, 0.158, 1.313], [1.798, 1.437, -0.614], [1.689, -0.286, -2.129], [0.606, 2.97, 0.893], [-1.09, 3.343, 0.589], [-0.658, 1.834, 1.384], [0.926, 3.466, -1.61], [-0.813, 3.681, -1.82], [0.058, 2.505, -2.813], [-1.576, 0.694, -2.046], [-2.415, 1.912, -1.078], [-1.843, 0.425, -0.32]]}

C=CC(=O)C(=O)C(C)C:

{"atoms": ["C", "C", "C", "O", "C", "O", "C", "C", "C", "H", "H", "H", "H", "H", "H", "H", "H", "H", "H"],
 "positions": [[-2.762, -2.059, 1.382], [-2.237, -0.932, 0.897], [-0.773, -0.808, 0.728], [0.019, -1.681, 1.021], [-0.254, 0.529, 0.169], [-1.03, 1.452, 0.044], [1.206, 0.595, -0.199], [1.673, 2.036, -0.322], [1.409, -0.176, -1.508], [-3.828, -2.174, 1.512], [-2.117, -2.882, 1.658], [-2.842, -0.084, 0.614], [1.755, 0.073, 0.586], [2.735, 2.06, -0.565], [1.125, 2.55, -1.109], [1.517, 2.585, 0.606], [2.463, -0.164, -1.779], [0.847, 0.294, -2.316], [1.094, -1.213, -1.417]]}

C=C(C)CC(=O)CC(C)(C)C:

{"atoms": ["C", "C", "C", "C", "C", "O", "C", "C", "C", "C", "C", "H", "H", "H", "H", "H", "H", "H", "H", "H", "H", "H", "H", "H", "H", "H", "H", "H", "H"],
 "positions": [[-0.139, 2.414, 2.27], [-0.434, 1.119, 2.403], [0.324, 0.208, 3.321], [-1.55, 0.484, 1.61], [-0.963, -0.459, 0.569], [-0.802, -1.634, 0.818], [-0.58, 0.193, -0.741], [0.325, -0.581, -1.703], [0.626, 0.341, -2.883], [-0.37, -1.838, -2.224], [1.638, -0.95, -1.014], [-0.704, 3.056, 1.608], [0.669, 2.863, 2.831], [0.756, -0.629, 2.771], [1.121, 0.742, 3.833], [-0.346, -0.222, 4.066], [-2.142, 1.257, 1.121], [-2.188, -0.108, 2.265], [-1.525, 0.444, -1.241], [-0.121, 1.155, -0.492], [1.279, -0.159, -3.6], [1.125, 1.253, -2.552], [-0.29, 0.626, -3.403], [-1.314, -1.582, -2.709], [0.262, -2.33, -2.965], [-0.573, -2.539, -1.418], [1.468, -1.639, -0.188], [2.135, -0.059, -0.627], [2.313, -1.428, -1.726]]}

NC[C@@](N)(O)[C@H]1CO1:

{"atoms": ["N", "C", "C", "N", "O", "C", "C", "O", "H", "H", "H", "H", "H", "H", "H", "H", "H", "H"],
 "positions": [[0.92, 0.325, -1.902], [-0.435, 0.056, -1.431], [-0.376, -0.45, 0.012], [-1.652, -1.011, 0.363], [0.66, -1.405, 0.119], [-0.135, 0.716, 0.954], [0.769, 0.608, 2.094], [1.166, 1.302, 0.902], [0.938, 0.461, -2.901], [1.297, 1.155, -1.462], [-0.857, -0.739, -2.049], [-1.113, 0.913, -1.477], [-1.822, -1.828, -0.211], [-1.63, -1.326, 1.324], [1.32, -1.133, -0.538], [-0.947, 1.434, 0.993], [1.284, -0.327, 2.254], [0.613, 1.247, 2.952]]}